Conformers of CC(=O)O[C@@H]1N[C@@H]1Oc1ccccc1, computed (gas phase, atoms numbered as in the SMILES, hydrogens last, ±0.4 kJ/mol)

conformer: shape | ΔE (kJ/mol)
1: C1-C2-O4-C5 -173°; C2-O4-C5-N6 178°; N6-C7-O8-C9 -146°; C7-O8-C9-C10 179° | 0.00
2: C1-C2-O4-C5 177°; C2-O4-C5-N6 -86°; N6-C7-O8-C9 83°; C7-O8-C9-C10 172° | 0.44
3: C1-C2-O4-C5 176°; C2-O4-C5-N6 -89°; N6-C7-O8-C9 85°; C7-O8-C9-C10 -11° | 0.49
4: C1-C2-O4-C5 -173°; C2-O4-C5-N6 179°; N6-C7-O8-C9 -146°; C7-O8-C9-C10 177° | 0.55
5: C1-C2-O4-C5 -176°; C2-O4-C5-N6 155°; N6-C7-O8-C9 84°; C7-O8-C9-C10 -10° | 2.14